Relaxed molecules, computed positions (pm). Atoms in the order of the SMILES, hydrogens last

atom,x (pm),y (pm),z (pm)
C1,188.4,-357.5,12.0
C2,295.6,-253.4,-17.4
C3,250.4,-153.2,-120.3
C4,304.8,-14.0,-119.7
C5,162.1,-39.0,-76.3
C6,52.0,5.7,-162.8
C7,-68.9,41.7,-120.0
O8,-102.7,32.1,12.8
C9,-191.9,123.8,61.6
C10,-262.1,86.4,175.9
C11,-352.1,175.1,233.1
C12,-373.1,300.7,176.5
C13,-302.2,336.9,62.8
C14,-210.8,249.3,4.9
H15,161.3,-411.7,-78.7
H16,98.2,-309.7,50.2
H17,222.3,-430.1,85.6
H18,321.5,-199.9,74.4
H19,387.0,-302.3,-51.7
H20,226.7,-194.7,-217.6
H21,376.3,11.8,-42.9
H22,319.5,36.0,-214.4
H23,142.5,-33.4,29.9
H24,68.8,7.9,-269.7
H25,-148.3,73.7,-186.2
H26,-245.0,-11.7,217.8
H27,-406.4,145.9,321.8
H28,-443.5,369.4,221.1
H29,-316.9,434.6,18.8
H30,-153.4,279.2,-81.6

Bonds of each atom but hydrogen, with their lengths:
C1: C2 152.3, H15 109.1, H16 109.0, H17 108.8
C2: C1 152.3, C3 150.6, H18 109.4, H19 109.2
C3: C2 150.6, C4 149.5, C5 150.9, H20 108.4
C4: C3 149.5, C5 151.2, H21 108.1, H22 108.1
C5: C3 150.9, C4 151.2, C6 147.0, H23 108.1
C6: C5 147.0, C7 133.2, H24 108.2
C7: C6 133.2, O8 137.4, H25 108.2
O8: C7 137.4, C9 136.9
C9: O8 136.9, C10 139.3, C14 139.0
C10: C9 139.3, C11 138.7, H26 108.0
C11: C10 138.7, C12 139.4, H27 108.0
C12: C11 139.4, C13 138.8, H28 108.0
C13: C12 138.8, C14 139.2, H29 108.2
C14: C9 139.0, C13 139.2, H30 108.0

Double bond: C6=C7
Aromatic bonds: C9:C10, C9:C14, C10:C11, C11:C12, C12:C13, C13:C14

C6=C7 Z: C5 and O8 on the same side

SMILES: CC[C@@H]1C[C@H]1/C=C\Oc1ccccc1

---

atom,x (pm),y (pm),z (pm)
N1,138.1,-241.4,37.1
C2,8.8,-271.6,-16.9
C3,-15.4,-232.8,-159.2
C4,-83.6,-155.4,-49.1
C5,-50.3,-15.0,-15.8
C6,71.7,44.9,-48.7
C7,97.6,177.0,-14.8
C8,0.2,249.1,52.5
N9,26.8,388.8,88.0
O10,135.1,435.9,56.1
O11,-60.8,450.1,147.3
C12,-121.9,193.3,86.8
C13,-145.8,61.2,52.2
H14,133.9,-230.5,137.5
H15,203.3,-315.9,17.0
H16,-42.3,-360.6,18.3
H17,66.6,-183.7,-209.5
H18,-76.9,-296.2,-221.1
H19,-188.4,-178.5,-35.3
H20,147.8,-12.0,-99.5
H21,191.2,224.1,-39.7
H22,-195.3,252.7,138.9
H23,-240.8,16.3,77.8

Bonds of each atom but hydrogen, with their lengths:
N1: C2 143.3, H14 101.1, H15 101.0
C2: N1 143.3, C3 149.5, C4 151.9, H16 108.5
C3: C2 149.5, C4 150.9, H17 108.0, H18 107.9
C4: C2 151.9, C3 150.9, C5 148.1, H19 108.2
C5: C4 148.1, C6 139.8, C13 139.8
C6: C5 139.8, C7 138.8, H20 107.7
C7: C6 138.8, C8 138.6, H21 107.7
C8: C7 138.6, N9 146.6, C12 138.6
N9: C8 146.6, O10 122.3, O11 122.3
O10: N9 122.3
O11: N9 122.3
C12: C8 138.6, C13 138.6, H22 107.8
C13: C5 139.8, C12 138.6, H23 108.1

Double bond: N9=O10
Aromatic bonds: C5:C6, C5:C13, C6:C7, C7:C8, C8:C12, C12:C13

SMILES: N[C@@H]1C[C@@H]1c1ccc([N+](=O)[O-])cc1